**Computed isomers (gas phase, 298.15 K)**

C3H3N3O (±1.4 kJ/mol)

isomer               enthalpy above the lowest of these (kJ/mol)
O=Cc1cn[nH]n1        64.9
O=Cc1c[nH]nn1        76.0
O=Cn1cncn1           0.0
O=Cn1ccnn1           70.4
C=CC(=O)N=[N+]=[N-]  146.2

C14H20N2S2 (±3 kJ/mol)

isomer                                              enthalpy above the lowest of these (kJ/mol)
c1nc(SC[C@@H]2CCCCS2)nc2c1CCCC2                     0.0
CC(C)[C@@H]1C[C@]2(S)C[C@@H](/N=C/c3ccns3)C[C@H]12  149.3
C(=N/[C@@H]1CS[C@H]2CCCCC[C@@H]2C1)/c1nccs1         94.9

C7H13NO (±0.8 kJ/mol)

isomer                enthalpy above the lowest of these (kJ/mol)
C=C[C@@H](N)O/C=C/CC  0.6
C=C[C@@H](N)O/C=C\CC  0.0

C13H15P (±1 kJ/mol)

isomer                    enthalpy above the lowest of these (kJ/mol)
CC#Cc1cccc(/C=C\P(C)C)c1  9.7
CC#Cc1cccc(/C=C/P(C)C)c1  0.0

C13H14O2 (±1 kJ/mol)

isomer                        enthalpy above the lowest of these (kJ/mol)
C=C(C)c1cccc(/C=C/CC(=O)O)c1  0.0
C=C(C)c1cccc(/C=C\CC(=O)O)c1  4.8

C10H8F3N3S (±3 kJ/mol)

isomer                              enthalpy above the lowest of these (kJ/mol)
N#CCNC(=S)Nc1ccc(C(F)(F)F)cc1       0.0
C[C@@H](c1ccsc1)c1ncnc(C(F)(F)F)n1  9.7